# Bonds broken and formed, calculated (isolated molecules, 298.15 K, bond dissociation enthalpies in kcal/mol, machine-learned potential, ±0.5 kcal/mol)

OCCNCC(F)(F)F + hydrogen ([H][H]) -> CNCCO + fluoroform (FC(F)F); broken C-C in OCCNCC(F)(F)F 92.5, H-H in hydrogen ([H][H]) 104.1; formed C-H in CNCCO 92.7, C-H in fluoroform (FC(F)F) 106.6; ΔH 196.6 - 199.3 = -2.7 kcal/mol

OCCNCC1CC1 + water (O) -> ethylene glycol (OCCO) + aminomethylcyclopropane (NCC1CC1); broken C-N in OCCNCC1CC1 85.1, O-H in water (O) 118.6; formed C-O in ethylene glycol (OCCO) 95.7, N-H in aminomethylcyclopropane (NCC1CC1) 99.7; ΔH 203.7 - 195.4 = 8.3 kcal/mol

OCCNCS + methane (C) -> CCS + ethanolamine (NCCO); broken C-N in OCCNCS 78.4, C-H in methane (C) 104.7; formed C-C in CCS 83.7, N-H in ethanolamine (NCCO) 100.3; ΔH 183.1 - 184.0 = -0.9 kcal/mol

OCNCCl + hydrogen peroxide (OO) -> ONCCl + OCO; broken N-C in OCNCCl 89.2, O-O in hydrogen peroxide (OO) 50.1; formed N-O in ONCCl 64.2, C-O in OCO 98.7; ΔH 139.3 - 162.9 = -23.6 kcal/mol